**Electron affinities of radicals (computed, gas phase, 298.15 K, ±2 kJ/mol)**

radical: anion | electron affinity (kJ/mol)
[C]#CC(C=C)CCC=C: [C-]#CC(C=C)CCC=C | 300.2
[C]#Cc1cc2cccc(C(N)=O)c2[nH]1: [C-]#Cc1cc2cccc(C(N)=O)c2[nH]1 | 310.7
C#Cc1cc2cccc(C([NH])=O)c2[nH]1: C#Cc1cc2cccc(C([NH-])=O)c2[nH]1 | 331.5
C#CC1=Cc2cccc(C(N)=O)c2[N]1: C#Cc1cc2cccc(C(N)=O)c2[n-]1 | 309.8
[CH2]C(=O)OCC=CC(N)=O: [CH2-]C(=O)OCC=CC(N)=O | 194.3
CC(=O)OCC=CC([NH])=O: CC(=O)OCC=CC([NH-])=O | 297.3
CC(C)(C)c1cccc2c1[N]C(C#N)=C2: CC(C)(C)c1cccc2cc(C#N)[n-]c12 | 312.4
C[N]C(=O)CCl: C[N-]C(=O)CCl | 283.5
CNC(=O)[CH]Cl: CNC(=O)[CH-]Cl | 160.6